# Conformers, calculated (isolated molecules, atoms numbered as in the SMILES, hydrogens last, ±0.1 kcal/mol)

## C=CCc1ccc(-c2ccc(C)cc2)o1

| conformer | shape | ΔE (kcal/mol) |
| --- | --- | --- |
| 1 | C1-C2-C3-C4 -118°; C2-C3-C4-C5 16°; C6-C7-C8-C9 -1° | 0.00 |
| 2 | C1-C2-C3-C4 117°; C2-C3-C4-C5 -18°; C6-C7-C8-C9 -4° | 0.05 |
| 3 | C1-C2-C3-C4 5°; C2-C3-C4-C5 -105°; C6-C7-C8-C9 -180° | 0.07 |
| 4 | C1-C2-C3-C4 -120°; C2-C3-C4-C5 -115°; C6-C7-C8-C9 179° | 0.12 |
| 5 | C1-C2-C3-C4 125°; C2-C3-C4-C5 -110°; C6-C7-C8-C9 3° | 0.36 |

## C=CCc1ccc(-c2cccs2)o1

| conformer | shape | ΔE (kcal/mol) |
| --- | --- | --- |
| 1 | C1-C2-C3-C4 5°; C2-C3-C4-C5 -104°; C6-C7-C8-C9 -179° | 0.00 |
| 2 | C1-C2-C3-C4 -122°; C2-C3-C4-C5 -115°; C6-C7-C8-C9 -176° | 0.05 |
| 3 | C1-C2-C3-C4 -119°; C2-C3-C4-C5 13°; C6-C7-C8-C9 -7° | 0.23 |
| 4 | C1-C2-C3-C4 124°; C2-C3-C4-C5 -113°; C6-C7-C8-C9 -173° | 0.25 |
| 5 | C1-C2-C3-C4 -120°; C2-C3-C4-C5 60°; C6-C7-C8-C9 -180° | 0.83 |

## C=CCc1ccc(CCl)o1

| conformer | shape | ΔE (kcal/mol) |
| --- | --- | --- |
| 1 | C1-C2-C3-C4 118°; C2-C3-C4-C5 -16°; C6-C7-C8-Cl9 105° | 0.00 |
| 2 | C1-C2-C3-C4 0°; C2-C3-C4-C5 107°; C6-C7-C8-Cl9 -102° | 0.12 |
| 3 | C1-C2-C3-C4 -119°; C2-C3-C4-C5 -113°; C6-C7-C8-Cl9 -103° | 0.22 |
| 4 | C1-C2-C3-C4 5°; C2-C3-C4-C5 -101°; C6-C7-C8-Cl9 -103° | 0.22 |
| 5 | C1-C2-C3-C4 122°; C2-C3-C4-C5 115°; C6-C7-C8-Cl9 -2° | 1.39 |

## C=CCc1ccc(CF)o1

| conformer | shape | ΔE (kcal/mol) |
| --- | --- | --- |
| 1 | C1-C2-C3-C4 -2°; C2-C3-C4-C5 104°; C6-C7-C8-F9 -102° | 0.00 |
| 2 | C1-C2-C3-C4 -122°; C2-C3-C4-C5 69°; C6-C7-C8-F9 -101° | 0.75 |
| 3 | C1-C2-C3-C4 -119°; C2-C3-C4-C5 17°; C6-C7-C8-F9 -2° | 1.54 |
| 4 | C1-C2-C3-C4 6°; C2-C3-C4-C5 -102°; C6-C7-C8-F9 2° | 1.66 |
| 5 | C1-C2-C3-C4 -125°; C2-C3-C4-C5 112°; C6-C7-C8-F9 0° | 1.90 |

## C=CCc1ccc(COC)o1

| conformer | shape | ΔE (kcal/mol) |
| --- | --- | --- |
| 1 | C1-C2-C3-C4 -2°; C2-C3-C4-C5 105°; C6-C7-C8-O9 -111°; C7-C8-O9-C10 67° | 0.00 |
| 2 | C1-C2-C3-C4 123°; C2-C3-C4-C5 -114°; C6-C7-C8-O9 114°; C7-C8-O9-C10 -65° | 0.04 |
| 3 | C1-C2-C3-C4 4°; C2-C3-C4-C5 -102°; C6-C7-C8-O9 -108°; C7-C8-O9-C10 66° | 0.05 |
| 4 | C1-C2-C3-C4 123°; C2-C3-C4-C5 -110°; C6-C7-C8-O9 -111°; C7-C8-O9-C10 65° | 0.13 |
| 5 | C1-C2-C3-C4 -117°; C2-C3-C4-C5 12°; C6-C7-C8-O9 82°; C7-C8-O9-C10 65° | 0.22 |

## C=CCc1ccc(Cl)o1

| conformer | shape | ΔE (kcal/mol) |
| --- | --- | --- |
| 1 | C1-C2-C3-C4 -114°; C2-C3-C4-C5 17° | 0.00 |
| 2 | C1-C2-C3-C4 6°; C2-C3-C4-C5 -103° | 0.24 |
| 3 | C1-C2-C3-C4 -118°; C2-C3-C4-C5 -113° | 0.24 |
| 4 | C1-C2-C3-C4 122°; C2-C3-C4-C5 -114° | 0.37 |